Computed isomers (isolated molecules, 298.15 K, ±0.2 kcal/mol):

**C6H8O3**

isomer	relative enthalpy (kcal/mol)
COC(=O)/C=C(/C)C=O	1.6
COC(=O)/C=C(\C)C=O	0.0

**C10H22SSi**

isomer	relative enthalpy (kcal/mol)
CS[C@@H]1C[C@H](C)C[C@@H]1[Si](C)(C)C	2.0
CS[C@@H]1C[C@@H](C)C[C@@H]1[Si](C)(C)C	2.0
CS[C@@H]1C[C@H](C)C[C@H]1[Si](C)(C)C	0.6
CS[C@@H]1C[C@@H](C)C[C@H]1[Si](C)(C)C	0.0

**C9H8F2O3**

isomer	relative enthalpy (kcal/mol)
O=C(/C=C\C(F)F)OCc1ccco1	1.2
O=C(/C=C/C(F)F)OCc1ccco1	0.0

**C15H26BrNO**

isomer	relative enthalpy (kcal/mol)
CC(C)(C)[C@@H]1CCN[C@@H]2C[C@H]3OCC[C@@H]3[C@@H]2[C@@H]1Br	15.6
CC(C)(C)[C@@H]1CCN[C@H]2C[C@@H]3OCC[C@@H]3[C@@H]2[C@H]1Br	4.3
CC(C)(C)[C@@H]1CCN[C@H]2C[C@@H]3OCC[C@@H]3[C@@H]2[C@@H]1Br	3.2
CC(C)(C)[C@@H]1CCN[C@H]2C[C@@H]3OCC[C@@H]3[C@H]2[C@@H]1Br	0.0

**C8H17O2PS**

isomer	relative enthalpy (kcal/mol)
CP(C)[C@@H]1CC[C@H](S(C)(=O)=O)C1	0.4
CP(C)[C@@H]1CC[C@@H](S(C)(=O)=O)C1	0.0

**C10H13F2NO2**

isomer	relative enthalpy (kcal/mol)
Nc1ccc(C[C@@H](O)[C@@H](O)C(F)F)cc1	0.6
Nc1ccc(C[C@@H](O)[C@H](O)C(F)F)cc1	0.0

**C7H12FOP**

isomer	relative enthalpy (kcal/mol)
C=CO[C@@H](/C=C/F)P(C)C	0.5
C=CO[C@@H](/C=C\F)P(C)C	0.0

**C12H15NO2**

isomer	relative enthalpy (kcal/mol)
COc1ccc(C/C=C/NC(C)=O)cc1	1.1
COc1ccc(C/C=C\NC(C)=O)cc1	0.0